**Vibrations, calculated (isolated molecules, harmonic)**

**CC(=O)CCO/C=C/C(N)=O, C7H11NO3**

Frequencies (harmonic, cm-1): 28, 33, 46, 100, 121, 141, 151, 232, 266, 277, 312, 342, 411, 472, 476, 545, 565, 621, 681, 744, 774, 818, 826, 945, 967, 974, 1001, 1030, 1078, 1091, 1121, 1204, 1231, 1241, 1277, 1294, 1343, 1382, 1403, 1412, 1429, 1456, 1473, 1485, 1508, 1628, 1680, 1759, 1784, 3036, 3042, 3048, 3092, 3105, 3112, 3166, 3210, 3217, 3603, 3740
Zero-point energy: 4.869 eV
Entropy at 298.15 K (vibrations below 60 cm^-1 counted as 60): 464.7 J/(mol K)
Rotational constants (GHz): 3.242, 0.375, 0.371

**CC(=O)CCO/C=C\C(N)=O, C7H11NO3**

Frequencies (harmonic, cm-1): 25, 40, 46, 65, 119, 147, 171, 255, 328, 335, 362, 391, 419, 461, 478, 540, 609, 642, 724, 741, 768, 822, 844, 876, 954, 962, 974, 1002, 1054, 1114, 1124, 1135, 1204, 1234, 1261, 1323, 1364, 1383, 1403, 1417, 1449, 1455, 1472, 1485, 1501, 1617, 1686, 1746, 1779, 3035, 3040, 3047, 3086, 3112, 3136, 3151, 3166, 3225, 3583, 3725
Zero-point energy: 4.873 eV
Entropy at 298.15 K (vibrations below 60 cm^-1 counted as 60): 459.5 J/(mol K)
Rotational constants (GHz): 1.565, 0.754, 0.607

**CC(=O)CCO/C=C\NC(C)=O, C8H13NO3**

Frequencies (harmonic, cm-1): 37, 46, 56, 75, 85, 118, 131, 135, 166, 233, 257, 280, 336, 424, 457, 474, 551, 605, 619, 628, 705, 726, 764, 777, 812, 937, 950, 965, 1000, 1012, 1023, 1063, 1064, 1107, 1126, 1188, 1204, 1246, 1253, 1282, 1303, 1382, 1391, 1408, 1411, 1428, 1445, 1473, 1486, 1488, 1497, 1522, 1550, 1725, 1759, 1770, 3023, 3040, 3046, 3058, 3069, 3091, 3117, 3140, 3152, 3166, 3195, 3245, 3545
Zero-point energy: 5.631 eV
Entropy at 298.15 K (vibrations below 60 cm^-1 counted as 60): 494.6 J/(mol K)
Rotational constants (GHz): 1.368, 0.561, 0.418